Computed positions (Å) and forces (eV/Å, ±0.009), distorted molecules. Atoms in the order of the SMILES, hydrogens last

C[C@H](Br)CCO:

Energy above the relaxed shape: 0.268 eV

atom x y z Fx Fy Fz
C1 1.144 -0.625 -1.708 -0.494 -1.617 1.016
C2 0.811 -0.152 -0.310 -1.291 -2.067 0.099
Br3 1.712 -1.384 0.960 -0.033 0.192 -0.038
C4 -0.712 -0.185 -0.016 1.361 1.713 -0.800
C5 -1.087 0.412 1.308 -2.093 0.890 -1.017
O6 -0.668 1.774 1.290 -0.133 0.397 1.484
H7 0.677 0.010 -2.394 -0.552 1.245 -1.173
H8 2.208 -0.649 -1.868 0.288 -0.129 -0.159
H9 0.678 -1.627 -1.889 0.686 0.656 0.252
H10 1.211 0.784 -0.085 0.614 1.439 0.331
H11 -1.155 0.394 -0.851 -0.050 -0.121 0.512
H12 -1.087 -1.160 -0.074 -0.408 -1.595 -0.165
H13 -0.650 -0.127 2.099 0.676 -0.645 1.047
H14 -2.222 0.342 1.418 1.298 0.135 -0.060
H15 -0.758 2.134 2.207 0.130 -0.492 -1.330

Bond to hydrogen, length, relaxed length, force on H away from its neighbour:
C1–H7 1.045 1.091 1.773
C1–H8 1.076 1.087 0.311
C1–H9 1.120 1.088 -0.913
C2–H10 1.042 1.085 1.599
C4–H11 1.108 1.093 -0.429
C4–H12 1.046 1.092 1.642
C5–H13 1.052 1.092 1.398
C5–H14 1.142 1.093 -1.304
O6–H15 0.989 0.957 -1.424

COC(=O)/C=C\F:

Energy above the relaxed shape: 0.287 eV

atom x y z Fx Fy Fz
C1 2.086 0.201 0.044 0.546 -2.845 2.931
O2 0.723 0.206 -0.315 -0.459 -0.074 0.208
C3 -0.095 -0.291 0.642 -1.023 0.999 -1.033
O4 0.239 -0.680 1.716 0.862 -0.525 0.948
C5 -1.534 -0.224 0.283 0.526 0.355 -1.903
C6 -2.072 0.197 -0.874 1.657 0.305 -0.078
F7 -1.350 0.698 -1.915 -0.770 -0.475 0.997
H8 2.404 -0.901 0.283 -0.510 1.925 -0.409
H9 2.278 0.759 0.992 -0.252 -0.219 -0.909
H10 2.682 0.524 -0.747 0.526 0.809 -1.330
H11 -2.221 -0.632 0.971 -0.455 -0.275 0.812
H12 -3.116 0.197 -1.063 -0.650 0.021 -0.236

Bond to hydrogen, length, relaxed length, force on H away from its neighbour:
C1–H8 1.172 1.086 -2.033
C1–H9 1.117 1.086 -0.924
C1–H10 1.042 1.084 1.562
C5–H11 1.054 1.079 0.933
C6–H12 1.061 1.080 0.682

C[S@](=O)/C(O)=C\C(=O)CC1CC1:

Energy above the relaxed shape: 5.458 eV

atom x y z Fx Fy Fz
C1 1.389 1.308 3.075 1.909 -1.349 -6.617
S2 1.442 -0.484 2.524 2.637 -2.145 4.910
O3 2.709 -1.118 3.407 -3.633 1.685 -2.348
C4 2.107 -0.310 0.951 7.757 -2.080 1.764
O5 3.611 -0.673 1.123 -5.583 6.016 -14.808
C6 1.606 -0.132 -0.234 0.407 0.382 -2.625
C7 0.175 0.030 -0.175 1.584 2.690 -6.993
O8 -0.380 0.192 0.822 -3.512 0.176 4.953
C9 -0.503 0.364 -1.614 2.181 -2.066 2.490
C10 -1.918 0.179 -1.466 -4.254 4.234 0.009
C11 -2.694 -1.066 -1.345 3.013 1.678 -4.846
C12 -2.787 -0.145 -2.769 1.667 -0.803 2.186
H13 0.657 1.520 2.206 1.133 1.086 1.726
H14 0.951 1.196 3.967 -1.245 0.256 3.448
H15 2.496 1.612 2.931 -2.178 -0.028 0.625
H16 3.737 -0.941 1.878 1.466 -4.363 13.062
H17 2.170 0.008 -1.214 -0.657 -0.623 1.735
H18 -0.101 -0.451 -2.128 0.544 -1.626 -1.483
H19 -0.045 1.200 -2.143 -0.547 0.521 0.615
H20 -2.350 1.093 -0.768 0.728 -2.385 -1.889
H21 -3.516 -1.108 -0.777 -2.704 -0.218 1.921
H22 -2.179 -1.923 -1.662 0.437 -1.395 0.372
H23 -3.725 0.395 -2.884 0.443 -0.167 -0.238
H24 -2.153 -0.488 -3.692 -1.594 0.523 2.032

Bond to hydrogen, length, relaxed length, force on H away from its neighbour:
C1–H13 1.156 1.083 -1.816
C1–H14 1.000 1.088 3.592
C1–H15 1.157 1.088 -2.169
O5–H16 0.811 0.999 13.830
C6–H17 1.139 1.081 -1.894
C9–H18 1.044 1.094 2.209
C9–H19 1.090 1.095 -0.129
C10–H20 1.229 1.081 -3.104
C11–H21 1.000 1.079 3.323
C11–H22 1.049 1.080 1.242
C12–H23 1.088 1.078 -0.439
C12–H24 1.171 1.081 -2.618

CC/C=N/OC(=O)CCC#N:

Energy above the relaxed shape: 0.565 eV

atom x y z Fx Fy Fz
C1 -1.641 3.098 -1.614 0.007 0.022 -0.020
C2 -0.134 3.024 -1.789 0.027 0.016 -0.013
C3 0.501 1.826 -1.166 -0.038 -0.033 0.033
N4 -0.219 0.982 -0.542 0.033 0.076 -0.004
O5 0.626 -0.056 -0.052 -0.079 0.162 0.038
C6 -0.064 -1.007 0.633 0.677 -0.709 -0.817
O7 -1.242 -1.010 0.832 0.329 -0.081 0.267
C8 0.969 -2.110 0.998 -4.381 3.576 7.639
C9 0.169 -3.159 1.863 0.760 -0.113 -1.060
C10 1.097 -4.190 2.323 -0.103 -0.096 0.056
N11 1.854 -4.991 2.672 0.025 0.000 0.006
H12 -1.910 3.122 -0.561 -0.005 -0.001 0.015
H13 -2.029 3.994 -2.094 0.003 -0.007 0.004
H14 -2.126 2.230 -2.054 -0.010 -0.009 -0.004
H15 0.350 3.909 -1.366 -0.010 -0.017 -0.011
H16 0.135 3.023 -2.849 -0.010 0.007 0.010
H17 1.576 1.681 -1.250 0.009 0.009 0.001
H18 1.429 -2.467 0.237 2.952 -2.375 -4.906
H19 1.661 -1.591 1.729 -0.339 -0.659 -1.133
H20 -0.352 -2.739 2.721 0.196 0.317 -0.178
H21 -0.587 -3.618 1.228 -0.045 -0.082 0.077

Bond to hydrogen, length, relaxed length, force on H away from its neighbour:
C1–H12 1.087 1.087 0.016
C1–H13 1.088 1.088 -0.009
C1–H14 1.087 1.087 0.013
C2–H15 1.094 1.094 -0.022
C2–H16 1.094 1.094 -0.012
C3–H17 1.088 1.088 0.008
C8–H18 0.958 1.089 6.198
C8–H19 1.133 1.089 -1.240
C9–H20 1.088 1.088 -0.112
C9–H21 1.089 1.089 0.021

C[Si](C)(C)C(O)(O)CS:

Energy above the relaxed shape: 1.238 eV

atom x y z Fx Fy Fz
C1 -1.821 0.754 -1.039 -0.074 1.995 2.260
Si2 -0.866 -0.273 0.150 1.332 -0.410 -1.482
C3 -1.459 -0.132 1.867 -1.305 -2.529 -0.085
C4 -0.746 -2.053 -0.535 -0.977 1.623 4.023
C5 0.895 0.501 0.168 0.655 -0.476 1.474
O6 1.808 -0.275 1.142 1.811 -0.208 -8.421
O7 0.780 1.872 0.577 0.866 -1.458 -0.324
C8 1.635 0.396 -1.132 -0.589 -1.833 -0.721
S9 3.189 1.211 -1.168 1.710 0.105 0.750
H10 -1.581 0.825 -2.046 0.806 -0.321 -1.816
H11 -1.739 1.805 -0.650 -0.005 -0.685 -0.274
H12 -2.857 0.556 -0.975 -1.303 -0.456 0.038
H13 -2.501 -0.538 1.865 0.506 0.603 0.188
H14 -0.936 -0.819 2.534 0.232 0.042 -0.044
H15 -1.419 0.826 2.275 -0.084 1.621 0.525
H16 -1.729 -2.483 -0.406 -0.103 -0.474 -0.225
H17 -0.023 -2.510 0.115 0.204 -0.716 0.341
H18 -0.385 -2.078 -1.473 0.875 -0.090 -3.341
H19 1.450 -0.117 1.900 -3.253 1.404 7.452
H20 1.694 2.165 0.392 -0.335 0.539 0.233
H21 1.030 0.846 -1.918 0.049 0.083 -0.061
H22 1.790 -0.683 -1.410 -0.304 0.966 0.339
H23 3.844 0.421 -0.227 -0.713 0.675 -0.827

Bond to hydrogen, length, relaxed length, force on H away from its neighbour:
C1–H10 1.038 1.092 1.927
C1–H11 1.124 1.090 -0.736
C1–H12 1.057 1.091 1.365
C3–H13 1.118 1.090 -0.691
C3–H14 1.091 1.092 0.058
C3–H15 1.042 1.090 1.693
C4–H16 1.081 1.092 0.255
C4–H17 1.074 1.090 0.648
C4–H18 1.005 1.091 3.434
O6–H19 0.853 0.961 8.247
O7–H20 0.977 0.970 -0.196
C8–H21 1.089 1.090 0.051
C8–H22 1.125 1.087 -1.052
S9–H23 1.392 1.337 -1.277

C=C(CO/C=C/CF)Cc1ccccc1:

Energy above the relaxed shape: 10.442 eV

atom x y z Fx Fy Fz
C1 -2.389 0.543 -0.889 7.454 7.301 17.073
C2 -1.127 0.302 -0.328 -0.265 -3.392 -1.428
C3 -0.308 -0.726 -1.126 2.253 3.026 -3.280
O4 0.574 -1.622 -0.563 -1.232 -3.589 2.553
C5 -0.106 -2.839 -0.095 -12.051 10.390 -8.967
C6 -1.552 -3.004 -0.249 1.549 2.029 1.241
C7 -2.171 -4.225 0.365 -2.542 3.270 -2.263
F8 -2.512 -5.076 -0.639 -1.496 -0.947 -1.341
C9 -0.201 0.762 1.019 -19.367 -3.753 0.971
C10 0.723 1.447 0.637 15.780 12.833 -5.076
C11 2.118 1.020 0.702 -3.811 3.463 -1.300
C12 3.109 1.890 0.404 4.435 -2.491 2.487
C13 3.005 3.223 0.241 4.008 2.953 -3.230
C14 1.837 3.767 -0.099 -5.033 -4.605 2.396
C15 0.640 2.920 0.220 0.203 -0.780 -0.374
H16 -2.765 1.402 -0.134 -0.506 -1.771 -2.556
H17 -2.692 0.282 -1.672 -4.676 -4.004 -11.438
H18 0.491 -0.051 -1.711 -1.718 -1.011 0.895
H19 -0.832 -1.252 -1.933 -0.520 0.344 0.290
H20 0.429 -3.302 0.423 8.041 -7.677 7.371
H21 -2.415 -2.222 -0.468 2.777 -1.199 -0.291
H22 -3.040 -4.005 1.017 0.724 -0.337 -0.307
H23 -1.397 -4.678 0.709 4.332 -3.089 3.896
H24 -0.194 -0.001 1.632 0.994 -4.093 2.602
H25 -1.177 1.368 1.499 2.450 -0.767 -0.676
H26 2.420 0.132 1.039 0.500 -3.681 1.072
H27 4.142 1.430 0.700 -1.616 1.120 -1.046
H28 3.904 3.925 -0.124 -1.480 -1.962 1.509
H29 1.769 4.741 -0.337 -0.673 3.082 -0.903
H30 -0.405 3.367 0.128 1.487 -0.664 0.118

Bond to hydrogen, length, relaxed length, force on H away from its neighbour:
C1–H16 1.204 1.081 -2.709
C1–H17 0.879 1.082 12.986
C3–H18 1.198 1.089 -2.152
C3–H19 1.097 1.093 -0.130
C5–H20 0.877 1.083 13.314
C6–H21 1.185 1.079 -2.760
C7–H22 1.108 1.089 -0.815
C7–H23 0.961 1.090 6.343
C9–H24 0.979 1.092 4.827
C9–H25 1.245 1.090 -2.554
C11–H26 0.997 1.081 3.794
C12–H27 1.169 1.080 -2.134
C13–H28 1.198 1.081 -2.721
C14–H29 1.005 1.082 3.246
C15–H30 1.140 1.083 -1.633

C#C/C=C\C=N/C(=O)O:

Energy above the relaxed shape: 4.718 eV

atom x y z Fx Fy Fz
C1 -1.885 0.287 2.987 -1.876 4.250 9.943
C2 -1.701 -0.187 1.994 3.898 -4.478 -12.883
C3 -1.329 -0.542 0.608 -15.886 -5.005 7.496
C4 -0.588 -0.424 -0.305 10.740 6.456 2.124
C5 0.654 0.251 0.311 -1.185 0.529 -0.747
N6 1.684 0.394 -0.378 1.983 3.347 0.385
C7 1.835 0.080 -1.716 -1.734 -0.675 3.739
O8 2.009 -1.087 -1.855 1.046 -1.884 -2.941
O9 1.655 1.058 -2.589 0.289 0.177 0.924
H10 -1.988 0.662 3.947 -0.318 0.417 0.948
H11 -2.397 -1.196 0.045 2.329 1.505 2.204
H12 -0.541 -0.795 -1.155 -0.013 -3.121 -7.520
H13 0.547 0.692 1.390 0.518 -1.261 -1.978
H14 1.864 0.622 -3.394 0.211 -0.258 -1.695

Bond to hydrogen, length, relaxed length, force on H away from its neighbour:
C1–H10 1.036 1.062 1.061
C3–H11 1.373 1.083 -3.432
C4–H12 0.929 1.083 8.129
C5–H13 1.171 1.085 -2.346
O9–H14 0.939 0.965 1.620

C=CO[C@H](/C=C/CC(C)=O)c1ccc(F)cc1:

Energy above the relaxed shape: 6.204 eV

atom x y z Fx Fy Fz
C1 3.745 0.991 0.768 0.803 -0.547 0.859
C2 3.079 -0.062 1.157 1.207 -7.866 0.357
O3 1.831 -0.600 1.020 -1.166 6.203 -0.713
C4 0.992 0.787 0.669 -3.208 -5.513 0.876
C5 -0.459 0.304 1.161 4.614 8.350 -3.945
C6 -0.904 -0.774 1.556 -0.009 -1.814 0.713
C7 -2.203 -1.007 1.826 -9.228 -1.095 2.805
C8 -2.905 -2.301 1.260 -2.164 7.754 1.334
C9 -4.387 -2.262 1.269 3.435 -10.237 6.489
O10 -2.283 -3.056 0.694 4.104 -6.177 -3.470
C11 0.900 0.970 -0.796 2.371 1.134 -1.761
C12 0.995 -0.093 -1.704 -0.998 0.331 -0.311
C13 0.951 0.152 -3.092 0.247 0.939 2.292
C14 1.038 1.435 -3.511 -0.158 0.631 0.398
F15 1.104 1.645 -4.814 -0.085 0.382 -1.035
C16 1.074 2.543 -2.665 0.601 -0.972 -1.643
C17 1.096 2.317 -1.336 -1.365 -7.696 -3.182
H18 4.788 0.962 0.965 0.634 0.101 0.003
H19 3.329 1.831 0.364 -0.952 2.032 -0.912
H20 3.578 -1.167 1.387 0.203 3.357 0.072
H21 1.280 1.669 1.204 0.706 0.019 0.517
H22 -1.036 1.145 0.837 -1.287 0.279 0.395
H23 -0.267 -1.491 1.732 3.350 -3.956 0.929
H24 -2.470 -1.304 2.924 0.885 1.120 -1.070
H25 -2.975 -0.147 1.580 1.703 -1.395 0.518
H26 -4.943 -1.804 0.701 -4.824 5.599 -5.897
H27 -4.640 -3.455 0.976 0.478 2.918 0.629
H28 -4.749 -2.266 2.307 -0.029 0.583 -0.244
H29 1.014 -1.123 -1.403 -0.094 -0.126 0.456
H30 0.841 -0.567 -3.817 0.079 -1.827 -1.232
H31 1.237 3.448 -3.194 -0.062 1.045 0.229
H32 1.082 2.995 -0.701 0.210 6.446 5.544

Bond to hydrogen, length, relaxed length, force on H away from its neighbour:
C1–H18 1.062 1.078 0.621
C1–H19 1.021 1.078 2.421
C2–H20 1.234 1.081 -2.910
C4–H21 1.071 1.096 0.464
C5–H22 1.070 1.085 0.794
C6–H23 0.975 1.081 5.265
C7–H24 1.168 1.095 -1.492
C7–H25 1.182 1.093 -2.236
C9–H26 0.917 1.091 9.370
C9–H27 1.254 1.085 -3.019
C9–H28 1.099 1.090 -0.223
C12–H29 1.073 1.082 0.247
C13–H30 1.027 1.080 2.140
C16–H31 1.061 1.078 0.768
C17–H32 0.929 1.082 8.490